## Bond dissociation enthalpies, calculated (isolated molecules, 298.15 K, ±0.6 kcal/mol)

### N#CCC(=Cc1cccs1)C1CC1

bond: radicals formed | bond dissociation enthalpy (kcal/mol)
C-C: [CH]=C(CC#N)C1CC1 + [c]1cccs1 | 122.2
C-H: N#CCC(=Cc1cc[c]s1)C1CC1 + [H] | 117.5
C-H: N#CCC(=Cc1c[c]cs1)C1CC1 + [H] | 115.7
C-H: N#CCC(=Cc1[c]ccs1)C1CC1 + [H] | 115.2
C-C: N#CC[C]=Cc1cccs1 + [CH]1CC1 | 109.5
C-H: N#CCC(=Cc1cccs1)C1[CH]C1 + [H] | 108.4
C-C: [C]#N + [CH2]C(=Cc1cccs1)C1CC1 | 101.3
C-H: N#CCC(=[C]c1cccs1)C1CC1 + [H] | 101.0
C-H: N#CCC(=Cc1cccs1)[C]1CC1 + [H] | 90.5
C-C: [CH2]C#N + [C](=Cc1cccs1)C1CC1 | 89.4
C-H: N#C[CH]C(=Cc1cccs1)C1CC1 + [H] | 75.5

### N#Cc1ccc(C(=CB(O)O)C2CC2)cc1

B-O: N#Cc1ccc(C(=C[B]O)C2CC2)cc1 + [OH] | 149.1
C-C: [C]#N + OB(O)C=C(c1cc[c]cc1)C1CC1 | 133.7
C-B: [CH]=C(c1ccc(C#N)cc1)C1CC1 + O[B]O | 115.7
O-H: N#Cc1ccc(C(=CB([O])O)C2CC2)cc1 + [H] | 114.9
C-H: N#Cc1[c]cc(C(=CB(O)O)C2CC2)cc1 + [H] | 114.4
C-H: N#Cc1c[c]c(C(=CB(O)O)C2CC2)cc1 + [H] | 113.1
C-C: N#Cc1cc[c]cc1 + OB(O)C=[C]C1CC1 | 109.3
C-H: N#Cc1ccc(C(=CB(O)O)C2[CH]C2)cc1 + [H] | 108.5
C-H: N#Cc1ccc(C(=[C]B(O)O)C2CC2)cc1 + [H] | 103.4
C-C: N#Cc1ccc([C]=CB(O)O)cc1 + [CH]1CC1 | 98.4
C-H: N#Cc1ccc(C(=CB(O)O)[C]2CC2)cc1 + [H] | 94.1

### N#Cc1ccc(C(=CCC(=O)O)C2CC2)cc1

C-C: [C]#N + O=C(O)CC=C(c1cc[c]cc1)C1CC1 | 134.2
C-H: N#Cc1[c]cc(C(=CCC(=O)O)C2CC2)cc1 + [H] | 114.3
C-H: N#Cc1c[c]c(C(=CCC(=O)O)C2CC2)cc1 + [H] | 112.9
C-C: N#Cc1cc[c]cc1 + O=C(O)CC=[C]C1CC1 | 112.2
O-H: N#Cc1ccc(C(=CCC([O])=O)C2CC2)cc1 + [H] | 109.5
C-O: N#Cc1ccc(C(=CC[C]=O)C2CC2)cc1 + [OH] | 109.2
C-H: N#Cc1ccc(C(=[C]CC(=O)O)C2CC2)cc1 + [H] | 109.1
C-H: N#Cc1ccc(C(=CCC(=O)O)C2[CH]C2)cc1 + [H] | 108.4
C-C: N#Cc1ccc([C]=CCC(=O)O)cc1 + [CH]1CC1 | 101.8
C-C: [CH]=C(c1ccc(C#N)cc1)C1CC1 + [CH2]C(=O)O | 96.6
C-H: N#Cc1ccc(C(=CCC(=O)O)[C]2CC2)cc1 + [H] | 94.8
C-H: N#Cc1ccc(C(=C[CH]C(=O)O)C2CC2)cc1 + [H] | 77.4
C-C: [CH2]C=C(c1ccc(C#N)cc1)C1CC1 + O=[C]O | 73.3